A molecule relaxed and distorted, calculated positions (bohr). Atoms in the order of the SMILES, hydrogens last

O=C(/C=C\C(O)O)c1ccc(Cl)cc1

0.0124 hartree higher:
Positions:
O1 -0.593 -2.099 -2.359
C2 -0.389 -0.221 -0.980
C3 -2.528 1.497 -0.478
C4 -4.930 0.828 -0.634
C5 -5.894 -1.875 -1.126
O6 -8.390 -1.891 -0.437
O7 -5.774 -2.361 -3.725
C8 2.110 0.338 0.105
C9 4.273 -0.924 -0.766
C10 6.574 -0.567 0.204
C11 6.856 1.206 2.282
Cl12 9.765 1.833 3.539
C13 4.722 2.486 3.175
C14 2.340 2.019 2.098
H15 -2.051 3.464 -0.041
H16 -6.460 2.236 -0.278
H17 -4.733 -3.224 -0.208
H18 -9.091 -3.496 -1.069
H19 -3.990 -2.596 -4.159
H20 3.957 -2.262 -2.285
H21 8.234 -1.450 -0.430
H22 4.970 3.836 4.758
H23 0.777 3.083 2.835

Relaxed:
Positions:
O1 -0.634 -2.083 -2.351
C2 -0.384 -0.223 -0.998
C3 -2.519 1.511 -0.487
C4 -4.945 0.799 -0.608
C5 -5.860 -1.825 -1.207
O6 -8.387 -1.916 -0.464
O7 -5.747 -2.337 -3.813
C8 2.119 0.354 0.149
C9 4.243 -0.917 -0.769
C10 6.607 -0.478 0.262
C11 6.838 1.236 2.242
Cl12 9.780 1.789 3.541
C13 4.753 2.505 3.201
C14 2.394 2.064 2.137
H15 -2.073 3.448 -0.025
H16 -6.422 2.171 -0.263
H17 -4.736 -3.228 -0.184
H18 -9.068 -3.474 -1.102
H19 -3.969 -2.551 -4.172
H20 4.002 -2.250 -2.296
H21 8.262 -1.440 -0.445
H22 4.979 3.809 4.752
H23 0.769 3.034 2.900